Calculated heats of reaction (gas phase, 298.15 K, ±3 kJ/mol)

{"reaction": "Clc1ccc(C2COO2)cc1 + ClCl (chlorine) -> Clc1ccc(C2COO2)cc1Cl + Cl (hydrogen chloride)", "delta_h_kj_per_mol": -112.3, "gibbs_energy_of_reaction_kj_per_mol": -109.7}
{"reaction": "Clc1ccc(C2COO2)cc1 + ClCl (chlorine) -> Clc1ccc(C2OOC2Cl)cc1 + Cl (hydrogen chloride)", "delta_h_kj_per_mol": -133.0, "gibbs_energy_of_reaction_kj_per_mol": -130.5}